## Geometry and vibrations (calculated, isolated molecules, Å, at the energy minimum)

### OCCO/C=C/C1CC1, C7H12O2

21
OCCO/C=C/C1CC1
O 0.854 -0.698 1.088
C -2.233 2.206 -0.027
H 2.013 -0.669 -0.626
H 3.231 -2.727 0.042
O 2.088 -3.138 1.654
H 3.309 -1.497 1.313
H -2.680 0.481 -1.309
H -0.670 2.803 -1.480
H -0.721 0.469 1.533
C -1.851 1.029 -0.878
H -2.355 2.767 -2.180
H -1.596 2.457 0.806
H 1.491 -2.665 2.238
H -3.284 2.391 0.133
H -0.149 -0.256 -1.401
C -0.222 0.025 0.684
C 2.643 -2.179 0.777
C -0.657 0.207 -0.565
H 0.897 -2.050 -0.468
C 1.573 -1.385 0.074
C -1.680 2.429 -1.408

Frequencies (harmonic, cm-1): 51, 59, 116, 130, 165, 228, 285, 312, 396, 420, 464, 522, 657, 786, 818, 829, 854, 860, 921, 931, 967, 1037, 1045, 1052, 1081, 1108, 1128, 1138, 1143, 1204, 1229, 1238, 1242, 1272, 1323, 1361, 1387, 1406, 1412, 1446, 1471, 1507, 1510, 1515, 1706, 3018, 3026, 3073, 3111, 3144, 3146, 3154, 3182, 3207, 3233, 3246, 3828
Zero-point energy: 114.5 kcal/mol
Entropy at 298.15 K (vibrations below 60 cm^-1 counted as 60): 409.9 J/(mol K)
Rotational constants (GHz): 6.337, 0.566, 0.548

### OCCO/C=C/Cc1ccccc1, C11H14O2

27
OCCO/C=C/Cc1ccccc1
O 4.050 -0.676 3.348
H -2.918 2.837 -1.095
C 3.773 0.332 2.399
H -1.790 -1.564 0.617
H -3.289 2.317 -3.488
C -1.927 -0.621 -2.482
C -2.849 1.577 -2.834
H -1.654 -1.593 -2.872
C 0.387 -0.696 1.655
C 0.217 -0.916 0.349
H -1.900 1.152 0.394
C -1.102 -1.364 -0.208
H 3.512 1.274 2.891
H 3.218 -0.887 3.778
H 4.685 0.485 1.824
H 2.901 -1.006 0.958
C -2.640 1.869 -1.488
C 2.656 -0.072 1.470
H 1.018 -0.743 -0.357
C -2.073 0.919 -0.650
H 2.463 0.708 0.728
C -2.490 0.330 -3.329
O 1.509 -0.265 2.286
H -0.981 -2.302 -0.752
C -1.714 -0.339 -1.135
H -2.650 0.095 -4.372
H -0.413 -0.851 2.366

Frequencies (harmonic, cm-1): 19, 35, 43, 73, 132, 165, 185, 274, 295, 302, 332, 390, 397, 410, 476, 523, 594, 628, 673, 710, 764, 798, 836, 858, 860, 916, 925, 929, 962, 987, 1004, 1019, 1044, 1050, 1094, 1110, 1111, 1139, 1171, 1189, 1198, 1227, 1235, 1250, 1272, 1301, 1329, 1346, 1366, 1378, 1387, 1408, 1446, 1482, 1490, 1507, 1510, 1532, 1633, 1653, 1708, 3019, 3026, 3032, 3073, 3076, 3112, 3169, 3171, 3186, 3188, 3190, 3194, 3207, 3828
Zero-point energy: 143.7 kcal/mol
Entropy at 298.15 K (vibrations below 60 cm^-1 counted as 60): 471.2 J/(mol K)
Rotational constants (GHz): 2.249, 0.266, 0.258

### OCCO/C=C/Oc1ccccc1, C10H12O3

25
OCCO/C=C/Oc1ccccc1
C -1.980 2.841 2.822
C 0.557 0.130 0.720
H 0.131 -0.969 2.460
C 0.053 -1.477 -3.092
H 1.048 -2.545 -4.664
C 1.265 -1.252 -1.034
H -1.564 1.856 0.957
H -1.468 3.023 3.771
O -3.210 2.178 3.027
H -3.003 1.299 3.354
C 0.120 -1.009 -1.781
H 0.457 1.010 0.101
O 1.425 -0.839 0.264
H 3.205 -2.142 -0.969
H -0.137 2.597 1.732
C 2.330 -1.966 -1.578
H -2.211 3.801 2.366
C 2.246 -2.431 -2.881
H -0.716 -0.481 -1.346
C -0.021 -0.054 1.908
C 1.109 -2.185 -3.648
O -0.802 0.830 2.576
C -1.071 2.056 1.912
H -0.838 -1.287 -3.674
H 3.074 -2.985 -3.301

Frequencies (harmonic, cm-1): 33, 39, 48, 87, 126, 174, 224, 259, 285, 339, 369, 397, 420, 433, 511, 526, 593, 621, 688, 703, 767, 807, 835, 844, 864, 906, 923, 941, 980, 998, 1016, 1042, 1044, 1098, 1110, 1138, 1155, 1172, 1188, 1234, 1245, 1272, 1276, 1323, 1333, 1341, 1355, 1389, 1409, 1446, 1492, 1506, 1509, 1530, 1640, 1650, 1724, 3013, 3028, 3067, 3114, 3184, 3191, 3196, 3205, 3209, 3214, 3221, 3828
Zero-point energy: 128.4 kcal/mol
Entropy at 298.15 K (vibrations below 60 cm^-1 counted as 60): 465.1 J/(mol K)
Rotational constants (GHz): 2.395, 0.278, 0.258

### OCO/C=C/B(O)O, C3H7BO4

15
OCO/C=C/B(O)O
C 0.138 0.524 0.036
O 1.809 1.689 1.516
H -0.465 -1.284 -1.831
H 2.122 2.550 1.798
H -0.696 0.581 -0.652
O 0.179 -1.903 0.021
H -2.363 -2.170 0.023
H -0.751 -2.988 -1.357
O 0.393 3.067 0.270
C -0.766 -1.951 -1.025
O -2.040 -1.548 -0.632
C 0.590 -0.675 0.426
H -0.326 3.076 -0.360
B 0.789 1.801 0.615
H 1.386 -0.769 1.151

Frequencies (harmonic, cm-1): 52, 99, 124, 165, 240, 288, 353, 394, 457, 500, 527, 553, 648, 664, 842, 884, 966, 1000, 1014, 1035, 1067, 1099, 1176, 1273, 1300, 1372, 1400, 1408, 1418, 1451, 1531, 1668, 3069, 3129, 3176, 3208, 3843, 3870, 3900
Zero-point energy: 73.1 kcal/mol
Entropy at 298.15 K (vibrations below 60 cm^-1 counted as 60): 386.6 J/(mol K)
Rotational constants (GHz): 4.512, 0.941, 0.810

### OCO/C=C\B(O)O, C3H7BO4

15
OCO/C=C\B(O)O
H -1.706 2.105 -1.034
H -2.592 0.091 -1.627
O 2.029 0.014 -0.999
H -1.297 -0.266 1.460
H 3.741 -1.457 -0.238
C -0.422 -0.190 0.824
C -1.834 1.290 -0.325
B 1.953 -0.809 0.087
H -2.165 1.668 0.641
H 0.696 -1.560 1.856
O -2.796 0.372 -0.732
C 0.699 -0.894 1.003
H 1.218 0.521 -1.098
O 3.025 -1.596 0.386
O -0.550 0.710 -0.204

Frequencies (harmonic, cm-1): 34, 72, 127, 150, 305, 308, 328, 382, 441, 562, 571, 664, 690, 719, 789, 797, 966, 972, 1033, 1059, 1096, 1110, 1138, 1228, 1309, 1348, 1402, 1423, 1446, 1470, 1534, 1680, 3069, 3132, 3164, 3194, 3818, 3833, 3859
Zero-point energy: 73.2 kcal/mol
Entropy at 298.15 K (vibrations below 60 cm^-1 counted as 60): 385.5 J/(mol K)
Rotational constants (GHz): 5.530, 0.927, 0.846

### OCO/C=C/Br, C3H5BrO2

11
OCO/C=C/Br
Br -0.385 1.683 2.903
H 0.769 -0.883 -2.064
H -0.875 1.278 0.455
O 0.756 -0.903 -0.080
H 0.584 0.733 -1.308
C 0.530 -0.218 1.074
C -0.258 0.845 1.222
C 0.287 -0.314 -1.272
O -1.102 -0.331 -1.387
H 1.082 -0.644 1.899
H -1.389 -1.245 -1.441

Frequencies (harmonic, cm-1): 116, 140, 198, 240, 302, 367, 458, 608, 774, 830, 949, 964, 1068, 1099, 1183, 1259, 1303, 1350, 1404, 1450, 1528, 1666, 3066, 3129, 3220, 3256, 3840
Zero-point energy: 51.1 kcal/mol
Entropy at 298.15 K (vibrations below 60 cm^-1 counted as 60): 352.0 J/(mol K)
Rotational constants (GHz): 7.664, 0.834, 0.772